A distorted molecule: computed positions (Å), displacements from the relaxed shape (Å), forces (eV/Å, ±0.009) and work on the way back, half of force times distance (eV); atoms in the order of the SMILES, hydrogens last

## OB(O)c1ccc(C(F)(F)F)cc1

19
positions, displacements, forces, work
O 2.093 -2.063 -1.879 -0.007 -0.002 0.001 0.714 0.424 0.027 0.003
B 0.829 -2.027 -1.415 0.022 0.031 0.028 -1.250 -1.880 -0.972 0.056
O -0.087 -3.058 -1.689 0.013 -0.014 0.019 0.730 0.126 -0.191 -0.002
C 0.312 -0.834 -0.614 -0.020 0.010 -0.032 0.868 1.229 0.860 0.016
C 1.208 0.225 -0.260 0.000 0.024 0.014 0.482 -1.481 -1.570 0.029
C 0.784 1.306 0.444 -0.008 0.023 -0.046 -1.390 0.077 1.259 0.023
C -0.530 1.333 0.964 -0.013 0.006 0.008 0.181 -1.032 -0.674 0.007
C -0.969 2.536 1.748 0.019 0.021 0.007 -0.481 -1.503 -0.482 0.022
F -1.477 3.431 0.926 0.011 -0.037 -0.013 -0.519 0.985 -0.546 0.018
F -0.030 3.123 2.443 -0.033 0.042 0.004 1.037 0.387 0.460 0.008
F -1.921 2.174 2.601 0.033 -0.020 -0.007 -0.666 0.080 0.556 0.014
C -1.439 0.273 0.679 -0.031 -0.026 0.016 2.100 1.280 -0.357 0.052
C -0.984 -0.771 -0.135 -0.004 0.006 -0.034 -1.858 -0.999 0.297 0.004
H 2.328 -2.818 -2.411 -0.029 0.001 -0.005 -0.009 -0.148 -0.035 0.000
H 0.222 -3.795 -2.253 -0.003 -0.020 -0.019 -0.154 0.857 0.624 0.014
H 2.248 0.159 -0.639 0.022 -0.004 -0.001 -0.795 0.115 0.384 0.009
H 1.444 2.081 0.746 -0.032 -0.004 0.020 0.531 0.560 -0.036 0.010
H -2.434 0.317 1.035 -0.013 -0.024 -0.001 -0.729 -0.078 0.326 -0.006
H -1.733 -1.596 -0.341 -0.066 -0.016 -0.013 1.210 1.002 0.068 0.048

Sum of the work: 0.326 eV. Energy above the relaxed shape: 0.329 eV